Calculated geometry (gas phase, Å, at the energy minimum)

23
C9H8F3NO2
H -0.636 0.394 -2.894
H 1.754 2.202 0.873
C 0.952 1.833 1.515
O 1.598 3.514 3.028
H -0.089 -2.057 1.357
C -0.208 -1.521 0.425
C -1.482 -2.169 -3.067
F -2.103 -1.327 -3.903
F -0.524 -2.780 -3.785
C -0.927 -1.466 -1.872
O 1.222 1.471 3.877
H 0.367 1.525 -0.967
H -1.091 -3.180 -0.588
C -0.768 -2.152 -0.668
H 0.677 -0.038 2.327
H 1.760 3.695 3.963
N 0.804 0.410 1.434
C -0.515 -0.145 -1.965
H 0.042 2.376 1.230
F -2.365 -3.117 -2.728
C 0.212 -0.185 0.341
C 0.049 0.497 -0.870
C 1.270 2.217 2.936
SMILES: O=C(O)CNc1ccc(C(F)(F)F)cc1